Reaction enthalpies from bond strengths, calculated (isolated molecules, 298.15 K, bond dissociation enthalpies in kcal/mol, machine-learned potential, ±0.5 kcal/mol)

O=P(O)(O)CCCCF + ClCl → Cl + O=P(O)(O)CCC(Cl)CF
Broken: H-C in O=P(O)(O)CCCCF 98.4, Cl-Cl in ClCl 57.8
Formed: H-Cl in Cl 103.0, C-Cl in O=P(O)(O)CCC(Cl)CF 83.5
ΔH = 156.2 - 186.5 = -30.3 kcal/mol

O=S(=O)(O)OCCCCBr + Cl → O=S(=O)(O)OCCl + CCCBr
Broken: C-C in O=S(=O)(O)OCCCCBr 94.2, Cl-H in Cl 103.0
Formed: C-Cl in O=S(=O)(O)OCCl 84.0, C-H in CCCBr 101.8
ΔH = 197.2 - 185.8 = 11.4 kcal/mol

O=[N+]([O-])CCCCBr + CCl → C + O=[N+]([O-])CCC(Cl)CBr
Broken: H-C in O=[N+]([O-])CCCCBr 97.0, C-Cl in CCl 83.6
Formed: H-C in C 104.7, C-Cl in O=[N+]([O-])CCC(Cl)CBr 80.6
ΔH = 180.6 - 185.3 = -4.7 kcal/mol

O=[N+]([O-])CCCCC1CC1 + Cl → O=[N+]([O-])CC(Cl)CCC1CC1 + [H][H]
Broken: C-H in O=[N+]([O-])CCCCC1CC1 99.5, Cl-H in Cl 103.0
Formed: C-Cl in O=[N+]([O-])CC(Cl)CCC1CC1 84.0, H-H in [H][H] 104.1
ΔH = 202.5 - 188.1 = 14.4 kcal/mol